Effects of one substituent, calculated (isolated molecules, 298.15 K, ±0.03 eV):

Bond dissociation enthalpy

substituent: molecule; product; bond dissociation enthalpy (eV)
- H: C#CCC1CC1; C#C[CH]C1CC1 + [H]; 3.742
- hydroxymethyl: OCC#CCC1CC1; OCC#C[CH]C1CC1 + [H]; 3.724
- cyano: N#CC#CCC1CC1; N#CC#C[CH]C1CC1 + [H]; 3.663
- methyl: CC#CCC1CC1; CC#C[CH]C1CC1 + [H]; 3.734
- 4-pyridyl: C(#Cc1ccncc1)CC1CC1; C(#Cc1ccncc1)[CH]C1CC1 + [H]; 3.629
- cyanomethyl: N#CCC#CCC1CC1; N#CCC#C[CH]C1CC1 + [H]; 3.747
- fluoromethyl: FCC#CCC1CC1; FCC#C[CH]C1CC1 + [H]; 3.721
- 2-oxopropyl: CC(=O)CC#CCC1CC1; CC(=O)CC#C[CH]C1CC1 + [H]; 3.733
- cyclobutyl: C(#CC1CCC1)CC1CC1; C(#CC1CCC1)[CH]C1CC1 + [H]; 3.720

- cyclopropyl: CN(C)c1cccc(CCC2CC2)c1; CN(C)c1cccc(C[CH]C2CC2)c1 + [H]; 4.230
- methoxy: COCCc1cccc(N(C)C)c1; CO[CH]Cc1cccc(N(C)C)c1 + [H]; 4.129
- methyl: CCCc1cccc(N(C)C)c1; C[CH]Cc1cccc(N(C)C)c1 + [H]; 4.290
- amino: CN(C)c1cccc(CCN)c1; CN(C)c1cccc(C[CH]N)c1 + [H]; 3.994
- mercapto: CN(C)c1cccc(CCS)c1; CN(C)c1cccc(C[CH]S)c1 + [H]; 4.072
- hydroxy: CN(C)c1cccc(CCO)c1; CN(C)c1cccc(C[CH]O)c1 + [H]; 4.131
- tert-butyl: CN(C)c1cccc(CCC(C)(C)C)c1; CN(C)c1cccc(C[CH]C(C)(C)C)c1 + [H]; 4.322
- bromo: CN(C)c1cccc(CCBr)c1; CN(C)c1cccc(C[CH]Br)c1 + [H]; 4.302
- acetyl: CC(=O)CCc1cccc(N(C)C)c1; CC(=O)[CH]Cc1cccc(N(C)C)c1 + [H]; 3.972
- phenyl: CN(C)c1cccc(CCc2ccccc2)c1; CN(C)c1cccc(C[CH]c2ccccc2)c1 + [H]; 3.891
- acetoxy: CC(=O)OCCc1cccc(N(C)C)c1; CC(=O)O[CH]Cc1cccc(N(C)C)c1 + [H]; 4.292
- dimethylamino: CN(C)CCc1cccc(N(C)C)c1; CN(C)[CH]Cc1cccc(N(C)C)c1 + [H]; 3.980

Loss of hydrogen from the alcohol

substituent: molecule; product; reaction enthalpy (eV)
- 4-fluorophenyl: CS(=O)(=O)CC(O)c1ccc(F)cc1; CS(=O)(=O)CC(=O)c1ccc(F)cc1 + [H][H]; 0.657
- trifluoromethoxy: CS(=O)(=O)CC(O)OC(F)(F)F; CS(=O)(=O)CC(=O)OC(F)(F)F + [H][H]; 0.627
- vinyl: C=CC(O)CS(C)(=O)=O; C=CC(=O)CS(C)(=O)=O + [H][H]; 0.682
- trifluoromethyl: CS(=O)(=O)CC(O)C(F)(F)F; CS(=O)(=O)CC(=O)C(F)(F)F + [H][H]; 1.160
- cyanomethyl: CS(=O)(=O)CC(O)CC#N; CS(=O)(=O)CC(=O)CC#N + [H][H]; 0.886
- benzyl: CS(=O)(=O)CC(O)Cc1ccccc1; CS(=O)(=O)CC(=O)Cc1ccccc1 + [H][H]; 0.761
- chloromethyl: CS(=O)(=O)CC(O)CCl; CS(=O)(=O)CC(=O)CCl + [H][H]; 0.876
- H: CS(=O)(=O)CCO; CS(=O)(=O)CC=O + [H][H]; 0.918
- cyano: CS(=O)(=O)CC(O)C#N; CS(=O)(=O)CC(=O)C#N + [H][H]; 1.075
- methoxymethyl: COCC(O)CS(C)(=O)=O; COCC(=O)CS(C)(=O)=O + [H][H]; 0.839
- trimethylsilyl: C[Si](C)(C)C(O)CS(C)(=O)=O; C[Si](C)(C)C(=O)CS(C)(=O)=O + [H][H]; 0.831
- bromo: CS(=O)(=O)CC(O)Br; CS(=O)(=O)CC(=O)Br + [H][H]; 0.756